**Conformers of C[C@@H]1CCC[C@H]1Cl, computed (gas phase, atoms numbered as in the SMILES, hydrogens last, ±0.004 eV)**

conformer: shape; relative energy (eV)
1: differs in other angles; 0.000
2: differs in other angles; 0.023